**Calculated isomers (gas phase, 298.15 K)**

C12H18N2O2 (±3 kJ/mol)

| isomer | relative enthalpy (kJ/mol) |
| --- | --- |
| COc1ccc([C@H](CN)CNC(C)=O)cc1 | 0.0 |
| CC(=O)O[C@H](CN(C)C)c1ccc(N)cc1 | 2.1 |
| CCO[C@H]1C[C@H](C(C)C)c2nccnc2O1 | 24.4 |
| C[C@H](Cc1ccncc1)OC(=O)CN(C)C | 31.0 |
| C[C@H]1CNc2ccc(COCCO)nc2C1 | 40.1 |
| CC(C)C[C@H](CN)c1ccc([N+](=O)[O-])cc1 | 244.3 |

C5H8N2O2 (±0.8 kJ/mol)

| isomer | relative enthalpy (kJ/mol) |
| --- | --- |
| C/N=C(/C=O)CC(N)=O | 0.0 |
| C/N=C(\C=O)CC(N)=O | 25.4 |

C7H11FO2 (±1.9 kJ/mol)

| isomer | relative enthalpy (kJ/mol) |
| --- | --- |
| C=C(C)[C@H](F)CCC(=O)O | 0.0 |
| C=CCC[C@H](F)CC(=O)O | 14.8 |
| C=C(C)[C@H](CCF)C(=O)O | 15.3 |
| C=CC[C@H](F)COC(C)=O | 50.4 |
| CC(=O)O[C@H](F)CC1CC1 | 52.4 |
| C=CCC[C@H](F)C(=O)OC | 76.0 |
| CC(=O)C[C@H](F)C[C@H]1CO1 | 127.7 |
| O=CC[C@H](CCF)[C@H]1CO1 | 174.6 |

C10H17N3OS (±3 kJ/mol)

| isomer | relative enthalpy (kJ/mol) |
| --- | --- |
| CC(=O)Nc1cnsc1NCCC(C)C | 0.0 |
| O=C(N[C@]12CCN[C@H]1CCNC2)[C@@H]1CS1 | 64.9 |
| O=C(N[C@]12CSCN[C@H]1CCN2)C1CC1 | 73.4 |
| c1nc(OC[C@H]2CCCCCCS2)n[nH]1 | 99.2 |
| CC(C)c1nsc(C(C)(C)C/C=N/O)n1 | 126.7 |
| CN(c1cc[nH]c1)[C@](C)(N)[C@@H]1C[C@H](O)S1 | 134.1 |
| CN(C)c1cc(C(C)(C)C/C=N/O)sn1 | 202.5 |
| CN(c1cnoc1)[C@H]1CCCNCSC1 | 275.1 |
| C1CCCC(SCc2nnon2)CCC1 | 290.9 |

C13H14O3 (±3 kJ/mol)

| isomer | relative enthalpy (kJ/mol) |
| --- | --- |
| C=CCC(=O)OC(=O)Cc1ccc(C)cc1 | 0.0 |
| C=CCC(=O)OC(=O)CCc1ccccc1 | 6.9 |
| C#CC[C@H](C)OC(=O)COc1ccccc1 | 178.4 |
| CC#CCOC(=O)Cc1ccc(OC)cc1 | 183.4 |
| C#CCCC(=O)OCc1ccc(OC)cc1 | 184.5 |
| C#CCCOC(=O)Cc1ccc(OC)cc1 | 185.7 |

C5H9ClO2S (±0.8 kJ/mol)

| isomer | relative enthalpy (kJ/mol) |
| --- | --- |
| CS(=O)(=O)/C=C/CCCl | 0.0 |
| CS(=O)(=O)/C=C\CCCl | 7.4 |

C15H26N2S (±1.2 kJ/mol)

| isomer | relative enthalpy (kJ/mol) |
| --- | --- |
| NCN1CC[C@H]2CCCC[C@]21CC[C@H]1S[C@H]2C[C@@H]12 | 0.0 |
| NCN1CC[C@H]2CCCC[C@@]21CC[C@H]1S[C@H]2C[C@@H]12 | 8.8 |

C5H6FNS (±1.5 kJ/mol)

| isomer | relative enthalpy (kJ/mol) |
| --- | --- |
| CCc1cnc(F)s1 | 0.0 |
| CSc1[nH]ccc1F | 33.8 |